## Calculated geometry (isolated molecules, Å, at the energy minimum)

40
C14H18N4O3S
H -0.0757 -0.7592 -1.0897
C 1.0052 -0.5956 -1.0937
H 1.4015 -1.0989 -1.9769
C -0.2724 -0.9466 1.6925
H 0.9242 2.6120 -2.4000
C 0.6597 1.5530 -2.4003
H 2.3635 1.0475 -1.2181
H 1.0378 2.6164 0.1462
C -1.5010 0.2941 -3.0798
H -1.5164 3.2688 -1.5355
N -2.3986 -3.7449 0.7293
C 1.1733 -0.6169 1.3385
N -0.7171 -2.1106 1.1514
C -1.9975 -2.5876 1.3451
C -0.8333 1.4148 -2.4990
C 3.4200 1.1016 2.5864
H -0.9862 -0.5404 -3.5331
H 1.7717 -1.0677 2.1349
O -0.9556 -0.2525 2.4249
H -0.2937 1.4612 0.2095
C 0.7931 1.5527 0.1362
O -4.0602 -2.9896 1.8900
C -2.8615 0.3875 -3.0131
H 2.5726 -1.2522 0.0318
H -3.5944 -0.3134 -3.3746
H 1.1166 1.1144 -3.2907
N -3.5976 -3.9977 1.0338
N 1.5623 -1.2640 0.0889
H 3.3220 0.1195 3.0581
C -1.7319 2.3288 -2.0168
H -0.0858 -2.6027 0.5347
H 4.4753 1.3164 2.4455
C 1.4144 0.8969 1.3551
C -3.0480 -2.1265 2.0677
O 2.8142 1.1444 1.3127
S -3.3532 1.8370 -2.2523
H 0.9871 1.3174 2.2684
H -3.1992 -1.2716 2.6947
C 1.2812 0.9030 -1.1543
H 2.9836 1.8512 3.2517
SMILES: CO[C@H]1C[C@H](Cc2ccsc2)CN[C@@H]1C(=O)Nc1conn1

40
C14H18N4O3S
C 1.7785 -0.0185 1.5514
H -0.6321 0.6849 0.2406
S 1.0740 1.7404 5.1005
C -3.3800 1.3834 -4.0213
H -2.7543 0.7894 -0.7664
H 2.1383 -0.1099 6.2762
C 1.0643 1.5763 3.3964
H 1.5003 0.7996 0.8877
O -1.3611 -0.4522 -3.2943
N -1.1317 -0.1988 0.2931
C 1.8834 0.2462 5.2926
C 1.6607 0.4171 2.9808
H 0.6248 2.3442 2.7806
H -1.3741 -1.8852 -0.8823
C -1.6193 -0.2061 -2.1300
C 2.1322 -0.3488 4.0898
O -4.3219 2.2652 -4.3907
H 1.1988 -2.0249 1.9828
H -0.7583 -0.4598 2.3306
C 1.2289 -1.8436 -0.1480
N -2.5835 0.6742 -1.7551
H 0.6599 -1.6229 -2.2292
N -4.2917 2.2681 -2.2275
C 2.2063 0.2739 -2.3024
N -4.8711 2.7981 -3.2161
H 2.3075 -1.8867 -0.3138
O 1.0884 0.2323 -1.4409
H 3.0175 -0.3640 -1.9405
H 2.5528 1.3029 -2.3278
H -2.8340 0.8599 -4.7791
C 0.5596 -1.0776 -1.2869
C -0.5674 -0.9849 1.3953
C 0.9320 -1.2646 1.2427
C -3.3494 1.3741 -2.6659
H -1.1169 -1.9285 1.4311
H 1.9263 -0.0401 -3.3105
H 2.8235 -0.2487 1.3262
H 0.8639 -2.8739 -0.1919
C -0.9165 -0.8940 -0.9711
H 2.6415 -1.2967 3.9931
SMILES: CO[C@H]1C[C@@H](Cc2ccsc2)CN[C@H]1C(=O)Nc1conn1

27
C9H14N2O2
C -0.5285 -3.1527 0.3981
C -0.1424 -0.6182 0.4135
O 1.6303 2.2366 -2.1368
C 1.0633 2.0759 -1.0688
H -0.7579 -1.1426 -2.3071
H -2.2246 -0.8091 -0.3982
C -0.3667 -1.8787 1.1846
H 0.4557 -3.4724 0.0517
C 0.6431 0.4918 1.1044
H -1.1447 -2.9948 -0.4864
N 0.1571 2.9445 -0.5718
H -0.0380 3.7724 -1.1049
H -0.5052 0.6059 -2.4028
H 0.4847 2.0425 2.4169
H -0.7661 1.0172 2.4463
H 1.3860 0.0174 1.7513
O -0.4142 -1.8594 2.3992
H 1.4709 -1.2089 -1.1935
C -0.5119 -0.2511 -1.7324
N -0.1301 1.5001 1.8216
C 0.7444 -0.4657 -0.8779
H 2.4303 0.7789 -0.1727
H -0.9554 -3.9286 1.0254
C -1.3614 -0.1477 -0.4433
C 1.3465 0.8315 -0.2515
H -0.2831 2.7571 0.3202
H -1.6822 0.8581 -0.1850
SMILES: CC(=O)[C@]12CC[C@H]1[C@@H](C(N)=O)[C@H]2N

27
C9H14N2O2
C -0.9704 0.7659 -0.7681
H 0.4739 -0.9569 -2.2446
H 1.0486 1.7398 -0.9733
C 1.5565 -1.0915 -0.2936
C 2.2996 0.1649 2.4089
C 0.5513 0.7796 -0.8801
H 2.0366 -0.1461 -2.2681
H 2.3719 0.6542 3.3750
H -1.8140 -1.1715 1.8845
H 2.6099 -0.9579 -0.0515
C -0.8864 -0.3929 0.2408
N -3.0625 0.0880 -1.7010
O 0.2804 1.4064 2.2188
C 1.0155 0.5630 1.7335
C -1.8294 0.5781 -1.9904
H -3.3204 -0.1048 -0.7479
H 1.3001 -2.1451 -0.1775
O -1.4516 0.8280 -3.1203
C 1.1919 -0.4086 -1.6382
H -0.9727 -1.3577 -0.2628
C 0.6560 -0.0846 0.4384
H -1.6976 0.4596 1.8834
N -1.8625 -0.3503 1.2967
H 2.3453 -0.9184 2.5251
H -3.7184 -0.0524 -2.4465
H 3.1486 0.4538 1.7879
H -1.3000 1.6575 -0.2290
SMILES: CC(=O)[C@]12CC[C@H]1[C@@H](C(N)=O)[C@@H]2N

24
C10H7N7
H 1.5716 1.3004 -0.0465
C -0.4426 -0.5409 0.1127
N -0.4184 -1.9213 2.5556
C 0.5470 -0.2285 1.0799
N -2.3135 0.6884 -3.8946
H -2.1156 -1.7834 -0.3551
N -0.3076 1.5711 -3.4455
C 2.4182 0.2875 3.0947
N -1.8582 1.4680 -4.8524
H 1.4080 -1.2351 4.2230
C 2.4599 1.0054 1.8771
C 1.5454 0.7586 0.8868
N -0.6715 2.0089 -4.6172
H 3.2232 1.7557 1.7276
N -1.4067 0.0629 -1.8145
C 0.5047 -0.9534 2.2997
C -1.3042 -2.1827 1.6181
H 3.1495 0.4980 3.8621
H -2.0228 -2.9614 1.8421
C -1.3659 -1.5232 0.3764
H -2.3670 1.6435 -5.7024
C -1.3167 0.7692 -3.0223
N -0.3798 0.1833 -1.1090
C 1.4629 -0.6709 3.3035
SMILES: c1ccc2c(/N=N/c3nn[nH]n3)ccnc2c1

21
C6H10F4O
C 2.9663 0.4210 -0.5021
H -3.1051 1.2373 0.2607
H -2.3741 0.8803 1.8273
H -0.7133 -1.4950 1.0351
F -0.0490 -0.0038 2.1971
C -2.4739 0.5338 0.8014
H 1.0521 -1.3983 -0.5621
F 3.8304 -0.1028 0.3734
C -0.2234 -0.5228 0.9178
H -0.6289 1.3888 0.1165
F 3.0476 -0.3288 -1.6106
H -1.6600 -1.0948 -1.3414
C 1.1400 -0.7768 0.3282
H -1.9700 0.5601 -1.8494
O 1.7207 0.4866 -0.0220
H 1.7661 -1.2770 1.0652
F 3.3637 1.6436 -0.7997
H -0.3230 -0.0558 -1.8565
H -2.9834 -0.4318 0.8136
C -1.1159 0.4123 0.1219
C -1.2670 -0.0761 -1.3143
SMILES: CC(C)[C@H](F)COC(F)(F)F